Bond dissociation enthalpies, calculated (isolated molecules, 298.15 K, some bonds left out, machine-learned potential, ±0.5 kcal/mol):

CCc1scnc1O

bond: radicals formed, bond dissociation enthalpy (kcal/mol)
C-C: [CH3] (methyl radical) + [CH2]c1scnc1O, 74.4
O-H: CCc1scnc1[O] + [H] (hydrogen atom), 82.8
C-H: C[CH]c1scnc1O + [H] (hydrogen atom), 85.6
C-H: [CH2]Cc1scnc1O + [H] (hydrogen atom), 101.7
C-C: [CH2]C (ethyl radical) + Oc1[c]scn1, 110.3
C-H: CCc1s[c]nc1O + [H] (hydrogen atom), 112.2
C-O: CCc1[c]ncs1 + [OH] (hydroxyl radical), 115.3

CC(C)COS(=O)(=O)c1ccccc1

O-S: CC(C)C[O] + O=[S](=O)c1ccccc1, 81.1
C-S: CC(C)CO[S](=O)=O + [c]1ccccc1 (phenyl radical), 88.9
C-C: [CH3] (methyl radical) + C[CH]COS(=O)(=O)c1ccccc1, 89.7
C-O: [CH2]C(C)C + [O]S(=O)(=O)c1ccccc1, 90.4
C-C: C[CH]C (isopropyl radical) + [CH2]OS(=O)(=O)c1ccccc1, 90.6
C-H: C[C](C)COS(=O)(=O)c1ccccc1 + [H] (hydrogen atom), 97.4
C-H: CC(C)[CH]OS(=O)(=O)c1ccccc1 + [H] (hydrogen atom), 99.0
C-H: [CH2]C(C)COS(=O)(=O)c1ccccc1 + [H] (hydrogen atom), 102.1
C-H: CC(C)COS(=O)(=O)c1cc[c]cc1 + [H] (hydrogen atom), 113.1
C-H: CC(C)COS(=O)(=O)c1c[c]ccc1 + [H] (hydrogen atom), 113.3
C-H: CC(C)COS(=O)(=O)c1[c]cccc1 + [H] (hydrogen atom), 114.7

OOCC=CCc1ccccc1

O-O: [OH] (hydroxyl radical) + [O]CC=CCc1ccccc1, 44.5
C-O: [O]O + [CH2]C=CCc1ccccc1, 55.7
C-H: OOCC=C[CH]c1ccccc1 + [H] (hydrogen atom), 81.8
O-H: [O]OCC=CCc1ccccc1 + [H] (hydrogen atom), 85.8
C-C: [CH2]C=CCOO + [c]1ccccc1 (phenyl radical), 88.3
C-C: [CH]=CCOO + [CH2]c1ccccc1 (benzyl radical), 89.8
C-H: OOCC=[C]Cc1ccccc1 + [H] (hydrogen atom), 108.6
C-H: OOC[C]=CCc1ccccc1 + [H] (hydrogen atom), 109.6
C-H: OOCC=CCc1[c]cccc1 + [H] (hydrogen atom), 112.6
C-H: OOCC=CCc1c[c]ccc1 + [H] (hydrogen atom), 112.6
C-H: OOCC=CCc1cc[c]cc1 + [H] (hydrogen atom), 113.0

Nc1ccc(C(Cl)CO)cc1

C-Cl: Nc1ccc([CH]CO)cc1 + [Cl] (chlorine atom), 74.8
C-C: Nc1ccc([CH]Cl)cc1 + [CH2]O, 75.0
C-H: Nc1ccc([C](Cl)CO)cc1 + [H] (hydrogen atom), 88.2
N-H: [NH]c1ccc(C(Cl)CO)cc1 + [H] (hydrogen atom), 91.6
C-H: Nc1ccc(C(Cl)[CH]O)cc1 + [H] (hydrogen atom), 94.3
C-O: [CH2]C(Cl)c1ccc(N)cc1 + [OH] (hydroxyl radical), 95.8
C-C: Nc1cc[c]cc1 + OC[CH]Cl, 103.6
C-N: [NH2] (amino radical) + OCC(Cl)c1cc[c]cc1, 104.9
O-H: Nc1ccc(C(Cl)C[O])cc1 + [H] (hydrogen atom), 107.4
C-H: Nc1c[c]c(C(Cl)CO)cc1 + [H] (hydrogen atom), 112.7
C-H: Nc1[c]cc(C(Cl)CO)cc1 + [H] (hydrogen atom), 113.4

Brc1nc2ccccc2[nH]1

C-Br: [Br] (bromine atom) + [c]1nc2ccccc2[nH]1, 83.4
N-H: BrC1=Nc2ccccc2[N]1 + [H] (hydrogen atom), 98.4
C-H: Brc1nc2c[c]ccc2[nH]1 + [H] (hydrogen atom), 113.2
C-H: Brc1nc2cc[c]cc2[nH]1 + [H] (hydrogen atom), 113.2
C-H: Brc1nc2ccc[c]c2[nH]1 + [H] (hydrogen atom), 113.8
C-H: Brc1nc2[c]cccc2[nH]1 + [H] (hydrogen atom), 114.8

CN(CCl)C(=O)CS

C-S: [CH2]C(=O)N(C)CCl + [SH] (sulfanyl radical), 70.6
C-Cl: [CH2]N(C)C(=O)CS + [Cl] (chlorine atom), 78.5
C-C: CN([C]=O)CCl + [CH2]S, 79.7
C-H: CN(CCl)C(=O)[CH]S + [H] (hydrogen atom), 84.8
S-H: CN(CCl)C(=O)C[S] + [H] (hydrogen atom), 87.8
C-N: C[N]C(=O)CS + [CH2]Cl, 89.8
C-N: C[N]CCl + O=[C]CS, 92.2
C-N: [CH3] (methyl radical) + O=C(CS)[N]CCl, 93.0
C-H: [CH2]N(CCl)C(=O)CS + [H] (hydrogen atom), 95.2

FC(F)CCl

C-Cl: [CH2]C(F)F + [Cl] (chlorine atom), 83.8
C-C: F[CH]F + [CH2]Cl, 91.5
C-H: FC(F)[CH]Cl + [H] (hydrogen atom), 99.1
C-H: F[C](F)CCl + [H] (hydrogen atom), 100.7
C-F: [F] (fluorine atom) + F[CH]CCl, 118.3

Fc1ccc2cccc(C3CC3)c2c1

C-H: Fc1ccc2cccc([C]3CC3)c2c1 + [H] (hydrogen atom), 95.4
C-H: Fc1ccc2cccc(C3[CH]C3)c2c1 + [H] (hydrogen atom), 108.8
C-H: Fc1ccc2cc[c]c(C3CC3)c2c1 + [H] (hydrogen atom), 112.6
C-C: Fc1ccc2ccc[c]c2c1 + [CH]1CC1, 112.8
C-H: Fc1ccc2c[c]cc(C3CC3)c2c1 + [H] (hydrogen atom), 112.8
C-H: Fc1ccc2[c]ccc(C3CC3)c2c1 + [H] (hydrogen atom), 113.3
C-H: Fc1c[c]c2cccc(C3CC3)c2c1 + [H] (hydrogen atom), 113.3
C-H: Fc1[c]cc2cccc(C3CC3)c2c1 + [H] (hydrogen atom), 115.2
C-H: Fc1[c]c2c(C3CC3)cccc2cc1 + [H] (hydrogen atom), 115.4
C-F: [F] (fluorine atom) + [c]1ccc2cccc(C3CC3)c2c1, 126.6